Reaction enthalpies from bond strengths, computed (gas phase, 298.15 K, bond dissociation enthalpies in kJ/mol, ±2 kJ/mol)

CC(=O)c1cocc1C(C)=O + F (hydrogen fluoride) → CC(=O)c1cocc1F + CC=O (acetaldehyde): ΔH 96.9 kJ/mol
  broken: C-C in CC(=O)c1cocc1C(C)=O 428.6, F-H in F (hydrogen fluoride) 570.3
  formed: C-F in CC(=O)c1cocc1F 529.1, C-H in CC=O (acetaldehyde) 372.9